**Effects of one substituent (computed, gas phase, 298.15 K, ±0.6 kcal/mol)**

Hydrogenation of the C=O bond with [H][H]

substituent,molecule,product,reaction enthalpy (kcal/mol)
methylsulfonyl,CC(=O)Oc1cccc(C(=O)CS(C)(=O)=O)c1,CC(=O)Oc1cccc(C(O)CS(C)(=O)=O)c1,-17.4
cyano,CC(=O)Oc1cccc(C(=O)CC#N)c1,CC(=O)Oc1cccc(C(O)CC#N)c1,-15.9
mercapto,CC(=O)Oc1cccc(C(=O)CS)c1,CC(=O)Oc1cccc(C(O)CS)c1,-15.5
cyclopropyl,CC(=O)Oc1cccc(C(=O)CC2CC2)c1,CC(=O)Oc1cccc(C(O)CC2CC2)c1,-13.9
ethyl,CCCC(=O)c1cccc(OC(C)=O)c1,CCCC(O)c1cccc(OC(C)=O)c1,-12.6

Proton affinity

substituent,molecule,product,proton affinity (kcal/mol)
cyano,CC(=O)c1cccc(OCC#N)c1,CC(=O)c1cccc([OH+]CC#N)c1,173.5
vinyl,C=CCOc1cccc(C(C)=O)c1,C=CC[OH+]c1cccc(C(C)=O)c1,191.3
phenyl,CC(=O)c1cccc(OCc2ccccc2)c1,CC(=O)c1cccc([OH+]Cc2ccccc2)c1,194.7
hydroxymethyl,CC(=O)c1cccc(OCCO)c1,CC(=O)c1cccc([OH+]CCO)c1,195.0
methoxycarbonyl,COC(=O)COc1cccc(C(C)=O)c1,COC(=O)C[OH+]c1cccc(C(C)=O)c1,195.1

substituent,molecule,product,proton affinity (kcal/mol)
bromo,CC(=O)OCSCBr,CC(=O)OC[SH+]CBr,189.8
mercapto,CC(=O)OCSCS,CC(=O)OC[SH+]CS,194.9
H,CSCOC(C)=O,C[SH+]COC(C)=O,198.1
methyl,CCSCOC(C)=O,CC[SH+]COC(C)=O,201.0
ethyl,CCCSCOC(C)=O,CCC[SH+]COC(C)=O,201.1